Electron affinities of radicals, computed (isolated molecules, 298.15 K, ±2 kJ/mol)

radical: anion | electron affinity (kJ/mol)
COCc1cc(P(C)C)oc1N[NH]: COCc1cc(P(C)C)oc1N[NH-] | 88
COCc1cccnc1N[O]: COCc1cccnc1N[O-] | 125
COCc1cccnc1[N]O: COCc1cccnc1[N-]O | 179
COCc1nn[nH]c1[NH]: COCc1nn[nH]c1[NH-] | 203
COCC1=C(N)[N]N=N1: COCc1nn[n-]c1N | 259
COCc1conc1[O]: COCc1conc1[O-] | 277
[CH2]C(=O)C(F)(F)C(O)N(OC)c1cnn(C)c1: [CH2-]C(=O)C(F)(F)C(O)N(OC)c1cnn(C)c1 | 278
CON(c1cnn(C)c1)C([O])C(F)(F)C(C)=O: CON(c1cnn(C)c1)C([O-])C(F)(F)C(C)=O | 317
CON=CC(C(=O)OC)(C(=O)OC)P(C)c1nc([O])n(C#N)n1: CON=CC(C(=O)OC)(C(=O)OC)P(C)c1nc([O-])n(C#N)n1 | 393
COCC1=N[N]N=N1: COCc1nn[n-]n1 | 405